Calculated positions (Å), a relaxed molecule. Atoms in the order of the SMILES, hydrogens last

C=C[C@@H](OC/C=C/CCl)S(C)(=O)=O:

Double bonds: C1=C2, C6=C7, S10=O12, S10=O13

C3 [C@@H]: H17, O4, S10 clockwise seen from C2
C6=C7 E: C5 and C8 on opposite sides

atom  x (Å)   y (Å)   z (Å)
C1    0.914   3.115   0.098
C2    1.855   2.185   0.248
C3    1.548   0.737   0.456
O4    0.178   0.490   0.426
C5    -0.244  -0.600  1.256
C6    -1.720  -0.720  1.110
C7    -2.314  -1.834  0.684
C8    -3.789  -1.972  0.556
Cl9   -4.237  -2.268  -1.157
S10   2.377   -0.266  -0.818
C11   1.575   0.227   -2.309
O12   2.046   -1.641  -0.566
O13   3.751   0.143   -0.859
H14   1.186   4.150   -0.046
H15   -0.133  2.858   0.125
H16   2.907   2.433   0.217
H17   2.017   0.371   1.379
H18   0.253   -1.521  0.951
H19   0.030   -0.371  2.291
H20   -2.312  0.152   1.363
H21   -1.718  -2.695  0.406
H22   -4.306  -1.070  0.870
H23   -4.169  -2.823  1.113
H24   0.513   0.020   -2.218
H25   2.023   -0.382  -3.091
H26   1.765   1.281   -2.484